Conformers of C=C[C@@H](C#CC)C[C@@H](C=C)[S@](C)=O, computed (isolated molecules, atoms numbered as in the SMILES, hydrogens last, ±0.1 kcal/mol):

conformer	shape	relative energy (kcal/mol)
1	C1-C2-C3-C4 120°; C2-C3-C7-C8 62°; C3-C7-C8-C9 67°; C7-C8-C9-C10 -124°; C7-C8-S11-C12 166°	0.00
2	C1-C2-C3-C4 127°; C2-C3-C7-C8 178°; C3-C7-C8-C9 157°; C7-C8-C9-C10 -127°; C7-C8-S11-C12 161°	0.67
3	C1-C2-C3-C4 125°; C2-C3-C7-C8 66°; C3-C7-C8-C9 78°; C7-C8-C9-C10 4°; C7-C8-S11-C12 -67°	1.04
4	C1-C2-C3-C4 -4°; C2-C3-C7-C8 171°; C3-C7-C8-C9 154°; C7-C8-C9-C10 32°; C7-C8-S11-C12 171°	1.12
5	C1-C2-C3-C4 122°; C2-C3-C7-C8 60°; C3-C7-C8-C9 64°; C7-C8-C9-C10 38°; C7-C8-S11-C12 173°	1.20